# Bond lengths and angles of COC(=O)c1cnccc1C(C)(C)C, calculated (isolated molecules, atoms numbered as in the SMILES, hydrogens last)

bond: length (Å)
C1-O2: 1.434
O2-C3: 1.342
C3=O4: 1.206
C3-C5: 1.493
C5:C6: 1.397
C6:N7: 1.331
N7:C8: 1.332
C8:C9: 1.388
C9:C10: 1.396
C10-C11: 1.530
C11-C12: 1.534
C11-C13: 1.532
C11-C14: 1.535
C10:C5: 1.407
C1-H15: 1.087
C1-H16: 1.087
C1-H17: 1.083
C6-H18: 1.082
C8-H19: 1.083
C9-H20: 1.078
C12-H21: 1.090
C12-H22: 1.090
C12-H23: 1.086
C13-H24: 1.090
C13-H25: 1.090
C13-H26: 1.089
C14-H27: 1.086
C14-H28: 1.091
C14-H29: 1.091

angle: value (degrees)
C1-O2-C3: 114.3
O2-C3-O4: 123.0
O2-C3-C5: 110.9
O4-C3-C5: 126.0
C3-C5-C6: 114.7
C3-C5-C10: 125.7
C6-C5-C10: 119.5
C5-C6-N7: 124.9
C6-N7-C8: 115.6
N7-C8-C9: 123.9
C8-C9-C10: 121.2
C9-C10-C11: 120.4
C9-C10-C5: 114.8
C11-C10-C5: 124.8